Electron affinities of radicals, calculated (gas phase, 298.15 K, from a machine-learned potential, ±0.6 kcal/mol)

radical: anion; electron affinity (kcal/mol)
O=C1[CH]C(C(F)(F)F)C(=O)N1: O=C1[CH-]C(C(F)(F)F)C(=O)N1; 62.0
O=C1C[C](C(F)(F)F)C(=O)N1: O=C1C[C-](C(F)(F)F)C(=O)N1; 69.7
O=C1CC(C(F)(F)F)C(=O)[N]1: O=C1CC(C(F)(F)F)C(=O)[N-]1; 104.4
CP(C[N]C(=O)Nc1ccccc1)c1ncc[nH]1: CP(C[N-]C(=O)Nc1ccccc1)c1ncc[nH]1; 75.8
CP(CNC(=O)[N]c1ccccc1)c1ncc[nH]1: CP(CNC(=O)[N-]c1ccccc1)c1ncc[nH]1; 65.4
CP(CNC(=O)Nc1ccccc1)C1=NC=C[N]1: CP(CNC(=O)Nc1ccccc1)c1ncc[n-]1; 76.4
C=CC(CC)[N]C=COC(F)(F)F: C=CC(CC)[N-]C=COC(F)(F)F; 40.3